Reaction energies (computed, isolated molecules, 298.15 K, machine-learned potential, ±2 kJ/mol)

reaction,type,ΔH (kJ/mol),ΔG (kJ/mol)
CS(=O)C(=O)C1CC1 + ClCl (chlorine) = CS(=O)C(=O)C1(Cl)CC1 + Cl (hydrogen chloride),chlorination of a saturated carbon,-87.0,-83.9
CS(=O)C(=O)C1CC1 + [H][H] (hydrogen) = CCCC(=O)S(C)=O,opening of the three-membered ring with hydrogen,-141.8,-109.1
CS(=O)C(=O)C1CC1 + C (methane) = CC1CC1 (methylcyclopropane) + CS(=O)C=O,exchange of groups with methane,63.8,54.4
CS(=O)C(=O)C1CC1 + [H][H] (hydrogen) = CC(C)C(=O)S(C)=O,opening of the three-membered ring with hydrogen,-147.3,-114.3